## Computed conformers (gas phase, atoms numbered as in the SMILES, hydrogens last, from a machine-learned potential, ±0.4 kJ/mol)

### C[Si](C)(C)O[C@@H]([C@H]1CCCCNC1)n1cnnn1

conformer: shape, relative energy (kJ/mol)
1: C1-Si2-O5-C6 76°; Si2-O5-C6-C7 167°; O5-C6-C7-C8 176°; O5-C6-N14-C15 -62°, 0.0
2: C1-Si2-O5-C6 -63°; Si2-O5-C6-C7 143°; O5-C6-C7-C8 -74°; O5-C6-N14-C15 -25°, 0.5
3: C1-Si2-O5-C6 78°; Si2-O5-C6-C7 171°; O5-C6-C7-C8 -180°; O5-C6-N14-C15 -63°, 3.4
4: C1-Si2-O5-C6 -176°; Si2-O5-C6-C7 159°; O5-C6-C7-C8 179°; O5-C6-N14-C15 -57°, 4.5
5: C1-Si2-O5-C6 174°; Si2-O5-C6-C7 139°; O5-C6-C7-C8 -66°; O5-C6-N14-C15 -18°, 6.7

### CC(=O)N[C@@H]1CCCC[C@H]1C(C)C

1: C1-C2-N4-C5 179°; C2-N4-C5-C6 -128°; C9-C10-C11-C12 -69°; N4 on C5 equatorial; C11 on C10 equatorial, 0.0
2: C1-C2-N4-C5 177°; C2-N4-C5-C6 -93°; C9-C10-C11-C12 80°; N4 on C5 equatorial; C11 on C10 equatorial, 6.1
3: C1-C2-N4-C5 178°; C2-N4-C5-C6 68°; C9-C10-C11-C12 -63°; N4 on C5 equatorial; C11 on C10 equatorial, 7.9
4: C1-C2-N4-C5 -178°; C2-N4-C5-C6 -157°; C9-C10-C11-C12 -176°; N4 on C5 axial; C11 on C10 axial, 10.2
5: C1-C2-N4-C5 178°; C2-N4-C5-C6 -81°; C9-C10-C11-C12 -177°; N4 on C5 axial; C11 on C10 axial, 11.5

### CC(C)(C)c1c(NO)sc2cc(C(N)=O)ncc12

1: C1-C2-C5-C6 -3°; C5-C6-N7-O8 163°; C6-N7-O8-H29 121°; C11-C12-C13-N14 179°; C12-C13-N14-H31 1°, 0.0
2: C1-C2-C5-C6 65°; C5-C6-N7-O8 -160°; C6-N7-O8-H29 -122°; C11-C12-C13-N14 179°; C12-C13-N14-H31 1°, 6.8
3: C1-C2-C5-C6 -119°; C5-C6-N7-O8 -98°; C6-N7-O8-H29 123°; C11-C12-C13-N14 -179°; C12-C13-N14-H31 0°, 7.0

### N#C[C@@](O)(CN)CC1CCC1

1: C2-C3-O4-H12 80°; C2-C3-C5-N6 -68°; C3-C5-N6-H15 81°; C2-C3-C7-C8 58°; C3-C7-C8-C9 70°; hydrogen bond O4-H···N6 2.12 Å, 0.0
2: C2-C3-O4-H12 79°; C2-C3-C5-N6 -65°; C3-C5-N6-H15 -161°; C2-C3-C7-C8 -179°; C3-C7-C8-C9 84°; hydrogen bond O4-H···N6 2.15 Å, 2.8
3: C2-C3-O4-H12 79°; C2-C3-C5-N6 -66°; C3-C5-N6-H15 79°; C2-C3-C7-C8 -176°; C3-C7-C8-C9 91°; hydrogen bond O4-H···N6 2.13 Å, 7.9
4: C2-C3-O4-H12 157°; C2-C3-C5-N6 -172°; C3-C5-N6-H15 153°; C2-C3-C7-C8 -62°; C3-C7-C8-C9 -83°; hydrogen bond O4-H···N6 2.16 Å, 10.2
5: C2-C3-O4-H12 154°; C2-C3-C5-N6 -169°; C3-C5-N6-H15 153°; C2-C3-C7-C8 60°; C3-C7-C8-C9 176°; hydrogen bond O4-H···N6 2.11 Å, 10.6

### C[S@@](=O)[C@@H]1C(=O)OC[C@@H]1CC(=O)O

1: C1-S2-C4-C5 -60°; C8-C9-C10-C11 179°; C9-C10-C11-O12 0°; C10-C11-O13-H23 -180°, 0.0
2: C1-S2-C4-C5 -57°; C8-C9-C10-C11 68°; C9-C10-C11-O12 -2°; C10-C11-O13-H23 179°, 4.4
3: C1-S2-C4-C5 -60°; C8-C9-C10-C11 -180°; C9-C10-C11-O12 173°; C10-C11-O13-H23 -179°, 9.7
4: C1-S2-C4-C5 -68°; C8-C9-C10-C11 69°; C9-C10-C11-O12 5°; C10-C11-O13-H23 -179°, 16.1
5: C1-S2-C4-C5 53°; C8-C9-C10-C11 176°; C9-C10-C11-O12 -11°; C10-C11-O13-H23 -178°, 18.1

### CCC#CCO

1: C4-C5-O6-H14 -47°, 0.0
2: C4-C5-O6-H14 179°, 6.9
3: C4-C5-O6-H14 179°, 7.3

14
CCC#CCO conformer 1, 0.0 kJ/mol
C 0.964 -1.635 -1.488
C 0.075 -1.664 -0.247
C -0.323 -0.324 0.184
C -0.634 0.798 0.504
C -0.980 2.150 0.945
O 0.126 2.854 1.489
H 0.443 -1.167 -2.321
H 1.244 -2.646 -1.780
H 1.871 -1.067 -1.296
H -0.823 -2.251 -0.443
H 0.596 -2.158 0.574
H -1.324 2.743 0.100
H -1.798 2.096 1.668
H 0.565 2.270 2.110

14
CCC#CCO conformer 2, 6.9 kJ/mol
C 0.358 2.178 1.141
C -0.428 0.907 1.457
C -0.221 -0.140 0.458
C -0.043 -0.979 -0.390
C 0.177 -2.008 -1.399
O -0.581 -1.691 -2.560
H 1.425 1.971 1.107
H 0.177 2.937 1.901
H 0.061 2.579 0.174
H -0.138 0.523 2.436
H -1.493 1.132 1.514
H 1.243 -2.058 -1.635
H -0.124 -2.978 -0.993
H -0.413 -2.374 -3.212

14
CCC#CCO conformer 3, 7.3 kJ/mol
C -1.165 0.130 2.257
C 0.003 0.805 1.539
C 0.203 0.278 0.190
C 0.355 -0.163 -0.922
C 0.541 -0.707 -2.263
O 1.592 -0.003 -2.911
H -2.092 0.280 1.707
H -1.285 0.545 3.256
H -0.994 -0.941 2.346
H -0.171 1.880 1.476
H 0.920 0.668 2.112
H 0.777 -1.772 -2.187
H -0.393 -0.609 -2.823
H 1.707 -0.391 -3.780